Computed isomers (isolated molecules, 298.15 K):

C4H4ClNOS (±0.4 kcal/mol):

isomer,ΔH relative to the lowest isomer listed (kcal/mol)
COc1sncc1Cl,11.8
COc1nc(Cl)cs1,1.2
OCc1ncc(Cl)s1,0.0

C7H7N3O (±0.2 kcal/mol):

isomer,ΔH relative to the lowest isomer listed (kcal/mol)
N#CC/C=N\C(=O)CCC#N,0.6
N#CC/C=N/C(=O)CCC#N,0.0

C7H12ClNOS (±0.5 kcal/mol):

isomer,ΔH relative to the lowest isomer listed (kcal/mol)
C[C@H]1C[C@@H](/C(Cl)=N/O)CCS1,23.3
CC[C@H]1N[C@@H]2OCC[C@]2(Cl)S1,0.0

C8H14N3OP (±0.6 kcal/mol):

isomer,ΔH relative to the lowest isomer listed (kcal/mol)
CNC[P@](C)c1cccn1/C=N/O,35.3
COc1cc(N(N)P(C)C)ccn1,0.0

C3H5BrS (±0.15 kcal/mol):

isomer,ΔH relative to the lowest isomer listed (kcal/mol)
SC/C=C/Br,0.6
SC/C=C\Br,0.0

C7H13NO (±0.19 kcal/mol):

isomer,ΔH relative to the lowest isomer listed (kcal/mol)
CCC/C=C/NC(C)=O,0.1
CCC/C=C\NC(C)=O,0.0

C11H14N2O3 (±0.3 kcal/mol):

isomer,ΔH relative to the lowest isomer listed (kcal/mol)
COc1ccc(CC(=O)O/N=C\CN)cc1,1.0
COc1ccc(CC(=O)O/N=C/CN)cc1,0.0

C4H9NO3S (±0.19 kcal/mol):

isomer,ΔH relative to the lowest isomer listed (kcal/mol)
C[S@](=O)[C@@H](O)CC(N)=O,1.1
C[S@](=O)[C@H](O)CC(N)=O,0.0